**Bond dissociation enthalpy by substituent, computed (gas phase, 298.15 K, ±2 kJ/mol)**

substituent	molecule	product	bond dissociation enthalpy (kJ/mol)
cyclopropyl	NCOC(=O)c1cccc(C2CC2)c1	NCOC(=O)c1[c]c(C2CC2)ccc1 + [H]	477
fluoro	NCOC(=O)c1cccc(F)c1	NCOC(=O)c1[c]c(F)ccc1 + [H]	486
aminomethyl	NCOC(=O)c1cccc(CN)c1	NCOC(=O)c1[c]c(CN)ccc1 + [H]	475
amino	NCOC(=O)c1cccc(N)c1	NCOC(=O)c1[c]c(N)ccc1 + [H]	479
H	NCOC(=O)c1ccccc1	NCOC(=O)c1[c]cccc1 + [H]	475